Effects of one substituent, computed (gas phase, 298.15 K, machine-learned potential, ±3 kJ/mol)

Bond dissociation enthalpy

| substituent | molecule | product | bond dissociation enthalpy (kJ/mol) |
| --- | --- | --- | --- |
| trifluoromethyl | NC(=O)c1cccc2ccc(C(F)(F)F)cc12 | NC(=O)c1cccc2ccc(C(F)(F)F)[c]c12 + [H] | 471.0 |
| isopropyl | CC(C)c1ccc2cccc(C(N)=O)c2c1 | CC(C)c1[c]c2c(C(N)=O)cccc2cc1 + [H] | 463.4 |
| ethynyl | C#Cc1ccc2cccc(C(N)=O)c2c1 | C#Cc1[c]c2c(C(N)=O)cccc2cc1 + [H] | 469.3 |
| acetyl | CC(=O)c1ccc2cccc(C(N)=O)c2c1 | CC(=O)c1[c]c2c(C(N)=O)cccc2cc1 + [H] | 465.3 |
| fluoro | NC(=O)c1cccc2ccc(F)cc12 | NC(=O)c1cccc2ccc(F)[c]c12 + [H] | 478.4 |
| amino | NC(=O)c1cccc2ccc(N)cc12 | NC(=O)c1cccc2ccc(N)[c]c12 + [H] | 470.7 |
| acetamido | CC(=O)Nc1ccc2cccc(C(N)=O)c2c1 | CC(=O)Nc1[c]c2c(C(N)=O)cccc2cc1 + [H] | 452.1 |
| hydroxy | NC(=O)c1cccc2ccc(O)cc12 | NC(=O)c1cccc2ccc(O)[c]c12 + [H] | 475.1 |
| hydroxymethyl | NC(=O)c1cccc2ccc(CO)cc12 | NC(=O)c1cccc2ccc(CO)[c]c12 + [H] | 467.2 |
| dimethylamino | CN(C)c1ccc2cccc(C(N)=O)c2c1 | CN(C)c1[c]c2c(C(N)=O)cccc2cc1 + [H] | 466.9 |
| methylsulfonyl | CS(=O)(=O)c1ccc2cccc(C(N)=O)c2c1 | CS(=O)(=O)c1[c]c2c(C(N)=O)cccc2cc1 + [H] | 469.9 |
| formyl | NC(=O)c1cccc2ccc(C=O)cc12 | NC(=O)c1cccc2ccc(C=O)[c]c12 + [H] | 472.0 |

Hydrogenation of the C=O bond with [H][H]

| substituent | molecule | product | reaction enthalpy (kJ/mol) |
| --- | --- | --- | --- |
| methylsulfonyl | CS(=O)(=O)CC(=O)COS(C)(=O)=O | CS(=O)(=O)CC(O)COS(C)(=O)=O | -80.1 |
| methyl | CCC(=O)COS(C)(=O)=O | CCC(O)COS(C)(=O)=O | -70.9 |
| H | CC(=O)COS(C)(=O)=O | CC(O)COS(C)(=O)=O | -71.8 |
| acetoxy | CC(=O)OCC(=O)COS(C)(=O)=O | CC(=O)OCC(O)COS(C)(=O)=O | -84.6 |
| methoxycarbonyl | COC(=O)CC(=O)COS(C)(=O)=O | COC(=O)CC(O)COS(C)(=O)=O | -72.7 |
| benzyl | CS(=O)(=O)OCC(=O)CCc1ccccc1 | CS(=O)(=O)OCC(O)CCc1ccccc1 | -69.3 |
| tert-butyl | CC(C)(C)CC(=O)COS(C)(=O)=O | CC(C)(C)CC(O)COS(C)(=O)=O | -62.6 |

Proton affinity

| substituent | molecule | product | proton affinity (kJ/mol) |
| --- | --- | --- | --- |
| cyano | N#CC1CNCCO1 | N#CC1C[NH2+]CCO1 | 889.7 |
| hydroxy | OC1CNCCO1 | OC1C[NH2+]CCO1 | 934.9 |
| methyl | CC1CNCCO1 | CC1C[NH2+]CCO1 | 931.7 |
| acetamido | CC(=O)NC1CNCCO1 | CC(=O)NC1C[NH2+]CCO1 | 980.2 |
| methoxycarbonyl | COC(=O)C1CNCCO1 | COC(=O)C1C[NH2+]CCO1 | 953.7 |
| cyclopropyl | C1COC(C2CC2)CN1 | C1COC(C2CC2)C[NH2+]1 | 936.5 |
| trifluoromethyl | FC(F)(F)C1CNCCO1 | FC(F)(F)C1C[NH2+]CCO1 | 889.8 |
| ethyl | CCC1CNCCO1 | CCC1C[NH2+]CCO1 | 934.8 |
| dimethylamino | CN(C)C1CNCCO1 | CN(C)C1C[NH2+]CCO1 | 934.9 |
| methylthio | CSC1CNCCO1 | CSC1C[NH2+]CCO1 | 935.8 |
| aminomethyl | NCC1CNCCO1 | NCC1C[NH2+]CCO1 | 966.6 |
| vinyl | C=CC1CNCCO1 | C=CC1C[NH2+]CCO1 | 928.8 |